Conformers, calculated (isolated molecules, atoms numbered as in the SMILES, hydrogens last, ±0.004 eV):

**C#C[C@@H]1NC[C@@]2(O)CNCO[C@]23CN[C@H](B(O)O)C[C@@H]13**

| conformer | shape | relative energy (eV) |
| --- | --- | --- |
| 1 | C5-C6-O7-H26 58°; N14-C15-B16-O17 23°; C15-B16-O17-H36 -3°; C15-B16-O18-H37 -177°; hydrogen bond O17-H···N14 2.20 Å | 0.000 |
| 2 | C5-C6-O7-H26 56°; N14-C15-B16-O17 -159°; C15-B16-O17-H36 -177°; C15-B16-O18-H37 -3°; hydrogen bond O18-H···N14 2.20 Å | 0.027 |
| 3 | C5-C6-O7-H26 54°; N14-C15-B16-O17 34°; C15-B16-O17-H36 178°; C15-B16-O18-H37 5° | 0.253 |
| 4 | C5-C6-O7-H26 -61°; N14-C15-B16-O17 2°; C15-B16-O17-H36 176°; C15-B16-O18-H37 -179° | 0.377 |

**C#C[C@@H]1NC[C@]2(O)CNCO[C@@]23CN[C@@H](B(O)O)C[C@H]13**

| conformer | shape | relative energy (eV) |
| --- | --- | --- |
| 1 | C5-C6-O7-H26 50°; N14-C15-B16-O17 162°; C15-B16-O17-H36 178°; C15-B16-O18-H37 1°; hydrogen bond O18-H···N14 2.21 Å | 0.000 |
| 2 | C5-C6-O7-H26 -66°; N14-C15-B16-O17 -167°; C15-B16-O17-H36 3°; C15-B16-O18-H37 -2°; hydrogen bond O18-H···N14 2.13 Å | 0.158 |
| 3 | C5-C6-O7-H26 -174°; N14-C15-B16-O17 24°; C15-B16-O17-H36 0°; C15-B16-O18-H37 -175° | 0.191 |
| 4 | C5-C6-O7-H26 58°; N14-C15-B16-O17 23°; C15-B16-O17-H36 0°; C15-B16-O18-H37 4°; hydrogen bond O17-H···N14 2.28 Å | 0.269 |
| 5 | C5-C6-O7-H26 56°; N14-C15-B16-O17 -141°; C15-B16-O17-H36 -176°; C15-B16-O18-H37 180° | 0.278 |

**C#C[C@@H]1NC[C@@H]2[C@@]3(CCCc4nnns4)[C@@H](NO)C[C@H](F)[C@@]23[C@H]1N**

| conformer | shape | relative energy (eV) |
| --- | --- | --- |
| 1 | C6-C7-C8-C9 -112°; C7-C8-C9-C10 -54°; C8-C9-C10-C11 178°; C9-C10-C11-N12 -131°; C7-C16-N17-O18 75° | 0.000 |
| 2 | C6-C7-C8-C9 -160°; C7-C8-C9-C10 66°; C8-C9-C10-C11 69°; C9-C10-C11-N12 9°; C7-C16-N17-O18 54° | 0.052 |
| 3 | C6-C7-C8-C9 -165°; C7-C8-C9-C10 59°; C8-C9-C10-C11 175°; C9-C10-C11-N12 -121°; C7-C16-N17-O18 173° | 0.067 |
| 4 | C6-C7-C8-C9 -166°; C7-C8-C9-C10 57°; C8-C9-C10-C11 -177°; C9-C10-C11-N12 77°; C7-C16-N17-O18 -77° | 0.068 |
| 5 | C6-C7-C8-C9 -147°; C7-C8-C9-C10 160°; C8-C9-C10-C11 -72°; C9-C10-C11-N12 -68°; C7-C16-N17-O18 -167° | 0.073 |

**C#C[C@@H]1NCC[C@@H]1[C@@H](C)c1ccc(/C=N/[C@@H]2CCc3c[nH]cc32)[nH]1**

| conformer | shape | relative energy (eV) |
| --- | --- | --- |
| 1 | C6-C7-C8-C9 62°; C7-C8-C10-C11 -90°; C12-C13-C14-N15 -177°; C14-N15-C16-C17 -126° | 0.000 |
| 2 | C6-C7-C8-C9 60°; C7-C8-C10-C11 -93°; C12-C13-C14-N15 -178°; C14-N15-C16-C17 117° | 0.050 |
| 3 | C6-C7-C8-C9 62°; C7-C8-C10-C11 -90°; C12-C13-C14-N15 -177°; C14-N15-C16-C17 -119° | 0.060 |
| 4 | C6-C7-C8-C9 60°; C7-C8-C10-C11 109°; C12-C13-C14-N15 -179°; C14-N15-C16-C17 117° | 0.114 |
| 5 | C6-C7-C8-C9 59°; C7-C8-C10-C11 108°; C12-C13-C14-N15 -178°; C14-N15-C16-C17 -118° | 0.125 |

**C#C[C@@H]1NCC[C@@H]1[C@@H](C)c1ccc(/C=N/[C@H]2CCc3c[nH]cc32)[nH]1**

| conformer | shape | relative energy (eV) |
| --- | --- | --- |
| 1 | C6-C7-C8-C9 59°; C7-C8-C10-C11 100°; C12-C13-C14-N15 177°; C14-N15-C16-C17 127° | 0.000 |
| 2 | C6-C7-C8-C9 -166°; C7-C8-C10-C11 110°; C12-C13-C14-N15 -178°; C14-N15-C16-C17 123° | 0.023 |
| 3 | C6-C7-C8-C9 61°; C7-C8-C10-C11 113°; C12-C13-C14-N15 -180°; C14-N15-C16-C17 -112° | 0.032 |
| 4 | C6-C7-C8-C9 164°; C7-C8-C10-C11 88°; C12-C13-C14-N15 178°; C14-N15-C16-C17 121° | 0.049 |

**C#C[C@@H]1NCC[C@@H]1[C@H](C)c1ccc(/C=N\[C@H]2CCc3c[nH]cc32)[nH]1**

| conformer | shape | relative energy (eV) |
| --- | --- | --- |
| 1 | C6-C7-C8-C9 -178°; C7-C8-C10-C11 -118°; C12-C13-C14-N15 -170°; C14-N15-C16-C17 161° | 0.000 |
| 2 | C6-C7-C8-C9 75°; C7-C8-C10-C11 155°; C12-C13-C14-N15 175°; C14-N15-C16-C17 98°; hydrogen bond N24-H···N4 1.94 Å | 0.128 |
| 3 | C6-C7-C8-C9 80°; C7-C8-C10-C11 112°; C12-C13-C14-N15 163°; C14-N15-C16-C17 98° | 0.132 |
| 4 | C6-C7-C8-C9 -177°; C7-C8-C10-C11 80°; C12-C13-C14-N15 -177°; C14-N15-C16-C17 163° | 0.178 |
| 5 | C6-C7-C8-C9 -179°; C7-C8-C10-C11 -118°; C12-C13-C14-N15 169°; C14-N15-C16-C17 92° | 0.187 |